# Vibrations, calculated (isolated molecules, harmonic)

## O=S(=O)(N[C@@H]1C[C@H]2NCCC[C@H]21)c1ccc2cncnc2c1, C15H18N4O2S

Vibrational wavenumbers, cm⁻¹: 22, 29, 51, 73, 86, 128, 147, 171, 182, 185, 240, 270, 275, 301, 324, 353, 359, 395, 410, 420, 446, 470, 478, 496, 510, 523, 545, 563, 583, 623, 633, 670, 682, 696, 766, 795, 803, 815, 832, 840, 870, 892, 897, 923, 926, 945, 950, 963, 965, 979, 993, 1009, 1016, 1038, 1082, 1085, 1091, 1105, 1111, 1156, 1158, 1163, 1186, 1199, 1204, 1214, 1231, 1239, 1249, 1264, 1265, 1276, 1286, 1320, 1334, 1340, 1352, 1367, 1381, 1388, 1397, 1406, 1411, 1415, 1430, 1468, 1473, 1474, 1482, 1492, 1495, 1510, 1517, 1602, 1624, 1662, 2938, 3003, 3019, 3037, 3039, 3067, 3072, 3088, 3090, 3125, 3140, 3150, 3183, 3195, 3208, 3216, 3543, 3575
Zero-point energy: 204.6 kcal/mol
Entropy at 298.15 K (vibrations below 60 cm^-1 counted as 60): 568.3 J/(mol K)
Rotational constants (GHz): 0.383, 0.209, 0.159

## O=S(=O)(N[C@@H]1C[C@@H]2OCC[C@H]2N1)c1cncc2cccnc12, C14H16N4O3S

Vibrational wavenumbers, cm⁻¹: 25, 26, 36, 58, 104, 116, 128, 146, 174, 201, 215, 275, 284, 291, 298, 334, 382, 414, 424, 441, 464, 502, 525, 533, 561, 573, 599, 602, 617, 651, 658, 676, 688, 732, 800, 822, 829, 835, 840, 873, 876, 908, 923, 935, 936, 973, 979, 984, 992, 1007, 1014, 1020, 1050, 1064, 1110, 1118, 1128, 1155, 1156, 1180, 1182, 1186, 1201, 1227, 1239, 1243, 1260, 1267, 1280, 1290, 1301, 1319, 1333, 1359, 1379, 1392, 1395, 1397, 1405, 1418, 1432, 1438, 1452, 1465, 1487, 1496, 1505, 1517, 1529, 1609, 1625, 1654, 2960, 2990, 3035, 3054, 3066, 3072, 3106, 3132, 3133, 3151, 3173, 3187, 3211, 3216, 3497, 3553
Zero-point energy: 190.3 kcal/mol
Entropy at 298.15 K (vibrations below 60 cm^-1 counted as 60): 566.5 J/(mol K)
Rotational constants (GHz): 0.504, 0.160, 0.143

## O=S(=O)(N[C@@H]1C[C@H]2OCC[C@@H]2N1)c1cncc2cccnc12, C14H16N4O3S

Vibrational wavenumbers, cm⁻¹: 13, 25, 38, 53, 98, 115, 126, 163, 176, 182, 216, 252, 273, 290, 317, 334, 371, 424, 425, 443, 462, 492, 512, 529, 543, 570, 576, 599, 611, 638, 654, 661, 680, 691, 800, 822, 829, 830, 837, 874, 876, 899, 931, 934, 938, 971, 978, 985, 991, 1006, 1015, 1033, 1045, 1050, 1114, 1117, 1125, 1154, 1166, 1178, 1186, 1191, 1203, 1226, 1239, 1246, 1250, 1260, 1279, 1287, 1297, 1333, 1337, 1350, 1373, 1384, 1395, 1400, 1406, 1421, 1432, 1438, 1446, 1479, 1487, 1499, 1505, 1516, 1530, 1608, 1625, 1654, 2953, 2968, 3053, 3072, 3072, 3088, 3106, 3132, 3142, 3150, 3171, 3187, 3212, 3216, 3540, 3566
Zero-point energy: 190.1 kcal/mol
Entropy at 298.15 K (vibrations below 60 cm^-1 counted as 60): 568.3 J/(mol K)
Rotational constants (GHz): 0.388, 0.201, 0.164

## O=S(=O)(N[C@@H]1C[C@@H]2SCN[C@@H]2CCN1)c1cccc2ncccc12, C16H20N4O2S2

Vibrational wavenumbers, cm⁻¹: 17, 22, 31, 55, 83, 102, 123, 145, 167, 179, 187, 207, 222, 239, 284, 288, 303, 313, 323, 367, 388, 428, 435, 452, 472, 476, 509, 515, 532, 544, 552, 554, 583, 603, 607, 617, 662, 676, 702, 759, 769, 792, 818, 822, 838, 843, 853, 876, 900, 925, 945, 957, 971, 974, 990, 994, 1003, 1007, 1022, 1037, 1057, 1075, 1082, 1095, 1110, 1124, 1140, 1151, 1165, 1172, 1180, 1187, 1204, 1215, 1221, 1225, 1239, 1245, 1272, 1280, 1297, 1308, 1342, 1349, 1353, 1360, 1374, 1377, 1396, 1397, 1401, 1422, 1426, 1441, 1444, 1450, 1479, 1496, 1499, 1508, 1518, 1534, 1536, 1610, 1638, 1658, 2933, 2950, 2951, 2995, 3041, 3051, 3062, 3093, 3097, 3106, 3111, 3167, 3197, 3206, 3212, 3220, 3236, 3509, 3514, 3527
Zero-point energy: 224.9 kcal/mol
Entropy at 298.15 K (vibrations below 60 cm^-1 counted as 60): 612.9 J/(mol K)
Rotational constants (GHz): 0.313, 0.137, 0.114

## O=S(=O)(N[C@@H]1C[C@@H]2SCN[C@H]2CCN1)c1cccc2ncccc12, C16H20N4O2S2

Vibrational wavenumbers, cm⁻¹: 18, 22, 30, 58, 90, 92, 120, 132, 163, 177, 194, 211, 236, 246, 279, 296, 304, 313, 343, 366, 376, 427, 443, 450, 472, 484, 490, 515, 521, 541, 547, 553, 577, 597, 605, 615, 662, 677, 695, 759, 775, 811, 818, 821, 826, 843, 851, 854, 896, 927, 942, 946, 957, 960, 974, 993, 1003, 1007, 1038, 1057, 1068, 1082, 1088, 1092, 1112, 1127, 1150, 1154, 1172, 1173, 1179, 1186, 1202, 1216, 1225, 1229, 1239, 1272, 1284, 1290, 1306, 1316, 1333, 1353, 1353, 1359, 1377, 1382, 1392, 1395, 1403, 1422, 1425, 1441, 1447, 1479, 1488, 1489, 1499, 1504, 1505, 1534, 1536, 1610, 1638, 1658, 2952, 2968, 3024, 3030, 3036, 3047, 3078, 3087, 3094, 3101, 3148, 3167, 3197, 3206, 3212, 3219, 3235, 3495, 3527, 3542
Zero-point energy: 225.2 kcal/mol
Entropy at 298.15 K (vibrations below 60 cm^-1 counted as 60): 613.6 J/(mol K)
Rotational constants (GHz): 0.334, 0.126, 0.108

## O=S(=O)(N[C@@H]1C[C@H]2SCN[C@H]2CCN1)c1cccc2ncccc12, C16H20N4O2S2

Vibrational wavenumbers, cm⁻¹: 14, 26, 32, 43, 68, 94, 126, 155, 164, 183, 184, 198, 232, 249, 268, 293, 304, 322, 337, 393, 413, 430, 445, 458, 473, 496, 504, 523, 537, 550, 563, 576, 588, 611, 622, 639, 663, 686, 714, 736, 764, 820, 822, 824, 834, 844, 845, 853, 884, 896, 922, 957, 960, 971, 980, 981, 991, 1007, 1011, 1013, 1049, 1056, 1062, 1080, 1110, 1114, 1148, 1151, 1153, 1171, 1187, 1194, 1203, 1224, 1226, 1237, 1238, 1260, 1270, 1282, 1304, 1318, 1320, 1341, 1342, 1351, 1364, 1387, 1391, 1399, 1407, 1417, 1420, 1439, 1458, 1483, 1490, 1497, 1504, 1505, 1512, 1526, 1534, 1608, 1636, 1655, 2981, 2998, 3049, 3053, 3066, 3081, 3085, 3099, 3109, 3114, 3145, 3168, 3196, 3204, 3211, 3218, 3219, 3514, 3524, 3553
Zero-point energy: 225.4 kcal/mol
Entropy at 298.15 K (vibrations below 60 cm^-1 counted as 60): 611.8 J/(mol K)
Rotational constants (GHz): 0.369, 0.130, 0.117